Computed forces (±0.009 eV/Å), one bond to hydrogen stretched or pressed. Atoms in the order of the SMILES, hydrogens last

molecule,bond,relaxed length (Å),length (Å),"force on H, away from its neighbour (eV/Å)",energy above the relaxed shape (eV)
C/N=C(\Cc1ccccc1)CC(F)F,C8–H22,1.09,0.95,6.68,0.38